## Calculated reaction enthalpies from bond strengths (gas phase, 298.15 K, bond dissociation enthalpies in kJ/mol, ±3 kJ/mol)

c1ccc(Cc2ccncc2C2CC2)cc1 + BrBr → Brc1ccncc1C1CC1 + BrCc1ccccc1
Broken: C-C in c1ccc(Cc2ccncc2C2CC2)cc1 378, Br-Br in BrBr 192
Formed: C-Br in Brc1ccncc1C1CC1 336, C-Br in BrCc1ccccc1 245
ΔH = 570 - 581 = -11 kJ/mol